Reaction enthalpies from bond strengths (calculated, isolated molecules, 298.15 K, bond dissociation enthalpies in kcal/mol, ±0.6 kcal/mol)

C#Cc1cc2cccc(C(N)=O)c2[nH]1 + O -> C#Cc1cc2cccc(C(=O)O)c2[nH]1 + N; broken C-N in C#Cc1cc2cccc(C(N)=O)c2[nH]1 99.4, O-H in O 118.6; formed C-O in C#Cc1cc2cccc(C(=O)O)c2[nH]1 110.4, N-H in N 107.2; ΔH 218.0 - 217.6 = 0.4 kcal/mol